# Enthalpies of homolysis of N#Cc1ccc(CC(=O)CCCl)cc1, calculated (isolated molecules, 298.15 K, ±0.6 kcal/mol)

{"bond": "C-C", "radicals_formed": "[C]#N + O=C(CCCl)Cc1cc[c]cc1", "enthalpy_of_homolysis_kcal_per_mol": 133.6}
{"bond": "C-H", "radicals_formed": "N#Cc1[c]cc(CC(=O)CCCl)cc1 + [H]", "enthalpy_of_homolysis_kcal_per_mol": 114.5}
{"bond": "C-H", "radicals_formed": "N#Cc1c[c]c(CC(=O)CCCl)cc1 + [H]", "enthalpy_of_homolysis_kcal_per_mol": 113.2}
{"bond": "C-H", "radicals_formed": "N#Cc1ccc(CC(=O)C[CH]Cl)cc1 + [H]", "enthalpy_of_homolysis_kcal_per_mol": 97.7}
{"bond": "C-C", "radicals_formed": "N#Cc1cc[c]cc1 + [CH2]C(=O)CCCl", "enthalpy_of_homolysis_kcal_per_mol": 97.1}
{"bond": "C-H", "radicals_formed": "N#Cc1ccc(CC(=O)[CH]CCl)cc1 + [H]", "enthalpy_of_homolysis_kcal_per_mol": 93.1}
{"bond": "C-Cl", "radicals_formed": "[CH2]CC(=O)Cc1ccc(C#N)cc1 + [Cl]", "enthalpy_of_homolysis_kcal_per_mol": 84.2}
{"bond": "C-H", "radicals_formed": "N#Cc1ccc([CH]C(=O)CCCl)cc1 + [H]", "enthalpy_of_homolysis_kcal_per_mol": 84.2}
{"bond": "C-C", "radicals_formed": "N#Cc1ccc(C[C]=O)cc1 + [CH2]CCl", "enthalpy_of_homolysis_kcal_per_mol": 83.8}
{"bond": "C-C", "radicals_formed": "[CH2]C(=O)Cc1ccc(C#N)cc1 + [CH2]Cl", "enthalpy_of_homolysis_kcal_per_mol": 82.8}
{"bond": "C-C", "radicals_formed": "[CH2]c1ccc(C#N)cc1 + O=[C]CCCl", "enthalpy_of_homolysis_kcal_per_mol": 71.0}